Vibrations, computed (isolated molecules, harmonic)

CP(C)[C@@H]1C[C@@H]2C[C@H](C=O)[C@H]2CCN1, C11H20NOP

Harmonic vibrations (cm^-1): 38, 51, 56, 93, 127, 146, 178, 185, 201, 225, 233, 269, 275, 290, 335, 344, 370, 419, 451, 477, 502, 556, 650, 684, 722, 726, 757, 794, 824, 862, 867, 886, 900, 909, 930, 942, 954, 967, 1018, 1058, 1072, 1078, 1094, 1110, 1127, 1138, 1171, 1181, 1194, 1221, 1240, 1248, 1263, 1284, 1292, 1306, 1319, 1325, 1333, 1341, 1353, 1366, 1386, 1408, 1414, 1430, 1462, 1467, 1471, 1478, 1482, 1490, 1494, 1496, 1508, 1772, 2888, 2909, 2978, 3016, 3022, 3025, 3034, 3036, 3038, 3047, 3070, 3071, 3087, 3093, 3104, 3123, 3125, 3126, 3130, 3559
Zero-point energy: 186.7 kcal/mol
Entropy at 298.15 K (vibrations below 60 cm^-1 counted as 60): 517.3 J/(mol K)
Rotational constants (GHz): 1.374, 0.289, 0.270

CP(C)[C@@H]1C[C@@H]2C[C@]2(C(F)F)C1, C9H15F2P

Harmonic vibrations (cm^-1): 53, 67, 83, 98, 180, 190, 199, 206, 225, 253, 276, 292, 332, 366, 420, 476, 567, 637, 664, 695, 727, 736, 754, 826, 862, 877, 896, 910, 924, 957, 965, 973, 996, 1044, 1066, 1082, 1085, 1099, 1115, 1129, 1188, 1211, 1233, 1269, 1292, 1316, 1321, 1328, 1341, 1344, 1386, 1415, 1456, 1465, 1469, 1476, 1483, 1495, 1500, 1514, 3018, 3022, 3023, 3032, 3042, 3077, 3079, 3080, 3111, 3111, 3130, 3130, 3144, 3188, 3241
Zero-point energy: 141.9 kcal/mol
Entropy at 298.15 K (vibrations below 60 cm^-1 counted as 60): 472.8 J/(mol K)
Rotational constants (GHz): 1.782, 0.440, 0.391

CP(C)[C@@H]1C[C@H]2C[C@@]2(C(F)F)C1, C9H15F2P

Harmonic vibrations (cm^-1): 49, 60, 73, 126, 150, 192, 198, 210, 225, 272, 283, 308, 322, 350, 428, 477, 546, 576, 668, 690, 730, 754, 802, 824, 866, 875, 898, 905, 930, 954, 965, 975, 986, 1040, 1065, 1075, 1088, 1108, 1114, 1126, 1188, 1198, 1255, 1278, 1302, 1312, 1317, 1329, 1343, 1347, 1386, 1413, 1453, 1466, 1468, 1477, 1482, 1493, 1497, 1514, 3010, 3021, 3024, 3024, 3029, 3081, 3086, 3092, 3110, 3111, 3126, 3126, 3144, 3190, 3239
Zero-point energy: 141.8 kcal/mol
Entropy at 298.15 K (vibrations below 60 cm^-1 counted as 60): 474.0 J/(mol K)
Rotational constants (GHz): 1.795, 0.411, 0.364

CP(C)[C@@H]1C[C@@H]2CC[C@@H](C#N)CCC[C@H]2[C@@H]1COc1ccccc1, C21H30NOP

Harmonic vibrations (cm^-1): 22, 26, 34, 41, 74, 87, 93, 111, 121, 123, 148, 178, 185, 196, 202, 213, 225, 248, 249, 252, 266, 280, 300, 314, 338, 349, 381, 419, 429, 448, 484, 490, 515, 520, 536, 561, 564, 622, 624, 655, 689, 702, 726, 755, 764, 787, 799, 828, 829, 842, 846, 871, 874, 884, 892, 898, 921, 932, 964, 966, 976, 995, 996, 1004, 1007, 1013, 1014, 1038, 1045, 1058, 1069, 1085, 1100, 1105, 1112, 1117, 1132, 1147, 1155, 1162, 1171, 1190, 1194, 1222, 1246, 1256, 1263, 1274, 1278, 1280, 1298, 1305, 1312, 1323, 1326, 1328, 1332, 1334, 1340, 1344, 1352, 1359, 1374, 1384, 1392, 1399, 1400, 1410, 1416, 1429, 1466, 1472, 1475, 1484, 1486, 1488, 1490, 1492, 1495, 1499, 1510, 1512, 1535, 1638, 1653, 2286, 2982, 2995, 3003, 3009, 3010, 3017, 3018, 3022, 3028, 3035, 3040, 3042, 3046, 3056, 3058, 3060, 3070, 3081, 3089, 3093, 3096, 3105, 3107, 3125, 3140, 3183, 3189, 3201, 3210, 3219
Zero-point energy: 295.7 kcal/mol
Entropy at 298.15 K (vibrations below 60 cm^-1 counted as 60): 677.8 J/(mol K)
Rotational constants (GHz): 0.315, 0.118, 0.097